Reaction enthalpies from bond strengths (calculated, isolated molecules, 298.15 K, bond dissociation enthalpies in kJ/mol, ±1.9 kJ/mol):

CC(F)CC(N)=O + C -> CCC(N)=O + CCF: ΔH 30.4 kJ/mol
  broken: C-C in CC(F)CC(N)=O 369.7, C-H in C 438.0
  formed: C-C in CCC(N)=O 362.3, C-H in CCF 415.0